## Calculated geometry (isolated molecules, Å, at the energy minimum)

37
C10H15BN6O4S
H 0.17 0.04 2.80
N 1.59 0.94 -1.85
C 1.44 2.30 -1.41
N -2.33 -0.29 0.58
H -1.75 -3.92 4.16
H 0.49 2.31 -4.22
C -1.92 0.66 -0.25
H 1.75 3.03 -2.16
N -0.01 1.20 1.10
H 3.48 0.20 -1.20
C -0.77 1.40 0.03
C -0.43 0.23 1.92
H -2.95 -2.80 4.84
C 1.14 1.45 -4.28
H 1.35 0.95 -6.45
C 2.40 0.08 -1.01
N 2.28 -0.33 -5.11
N 2.34 -0.31 -3.76
H -1.32 -2.09 6.39
C -1.59 -0.51 1.68
S -0.27 2.72 -1.06
O -1.42 -1.92 3.77
O -3.24 -2.32 2.31
H -3.59 -1.98 1.48
O -0.27 3.95 -0.33
H 1.97 2.47 -0.48
H 2.20 0.31 0.03
H 2.86 -1.02 -3.28
O -1.06 2.58 -2.25
C -1.89 -2.96 4.66
B -2.11 -1.65 2.64
H 2.13 -0.96 -1.18
C 1.55 0.73 -5.42
N -1.19 -2.96 5.90
H -0.20 -3.11 5.76
H -2.49 0.84 -1.15
C 1.67 0.74 -3.22

Structure: CN(CS(=O)(=O)c1cnc(B(O)OCN)cn1)c1ccn[nH]1